**Computed electron affinities of radicals (gas phase, 298.15 K, ±0.5 kcal/mol)**

{"radical": "[CH2]C(=O)OCOCSC", "anion": "[CH2-]C(=O)OCOCSC", "electron_affinity_kcal_per_mol": 50.1}